Enthalpies of isomers of C10H12F4N2O3S (computed, gas phase, 298.15 K, machine-learned potential, ±0.3 kcal/mol)

isomer	ΔH relative to the lowest isomer listed (kcal/mol)
CCO[C@@H](F)[C@](C)(OC(F)(F)F)c1nsnc1C(C)=O	1.9
CCO[C@@H](F)[C@@](C)(OC(F)(F)F)c1nsnc1C(C)=O	0.0